Computed heats of reaction (isolated molecules, 298.15 K, from a machine-learned potential, ±0.6 kcal/mol)

reaction: type | heat of reaction (kcal/mol) | ΔG (kcal/mol) | log10 K
- NC(=O)CC=NCC1CC1 + ClCl = NC(=O)CC=NCC1(Cl)CC1 + Cl: chlorination of a saturated carbon | -29.9 | -29.1 | 21.4
- NC(=O)CC=NCC1CC1 + O = N + O=C(O)CC=NCC1CC1: hydrolysis of the C(=O)-N bond | 1.6 | 1.9 | -1.4
- NC(=O)CC=NCC1CC1 + C = CCC=NCC1CC1 + NC=O: exchange of groups with methane | 9.7 | 6.9 | -5.1
- NC(=O)CC=NCC1CC1 + ClCl = NC(=O)CC=NC(Cl)C1CC1 + Cl: chlorination of a saturated carbon | -30.6 | -29.9 | 21.9
- CC(CCl)C(N)=O + O = CC(CCl)C(=O)O + N: hydrolysis of the C(=O)-N bond | 1.6 | 1.7 | -1.3
- CC(CCl)C(N)=O + ClCl = CC(C(N)=O)C(Cl)Cl + Cl: chlorination of a saturated carbon | -26.6 | -26.0 | 19.1
- CC(CCl)C(N)=O + ClCl = CC(Cl)(CCl)C(N)=O + Cl: chlorination of a saturated carbon | -29.9 | -28.8 | 21.1
- CC(CCl)C(N)=O + O = CC(CO)C(N)=O + Cl: exchange of chlorine for hydroxyl | 4.2 | 5.0 | -3.6